## Calculated bond strengths (gas phase, 298.15 K, ±2 kJ/mol)

### COC(=O)c1c(S)cccc1S(C)(=O)=O

bond,radicals formed,bond dissociation enthalpy (kJ/mol)
C-O,methyl radical ([CH3]) + CS(=O)(=O)c1cccc(S)c1C([O])=O,376.1
C-O,methoxy radical (C[O]) + CS(=O)(=O)c1cccc(S)c1[C]=O,417.7
C-C,CO[C]=O + CS(=O)(=O)c1[c]c(S)ccc1,438.3
C-S,COC(=O)c1[c]cccc1S(C)(=O)=O + sulfanyl radical ([SH]),368.4
C-S,COC(=O)c1[c]cccc1S + C[S](=O)=O,328.8
C-S,COC(=O)c1c(S)cccc1[S](=O)=O + methyl radical ([CH3]),308.8
C-H,[CH2]OC(=O)c1c(S)cccc1S(C)(=O)=O + hydrogen atom ([H]),420.5
S-H,COC(=O)c1c([S])cccc1S(C)(=O)=O + hydrogen atom ([H]),343.2
C-H,COC(=O)c1c(S)[c]ccc1S(C)(=O)=O + hydrogen atom ([H]),475.6
C-H,COC(=O)c1c(S)c[c]cc1S(C)(=O)=O + hydrogen atom ([H]),474.3
C-H,COC(=O)c1c(S(C)(=O)=O)[c]ccc1S + hydrogen atom ([H]),483.0
C-H,[CH2]S(=O)(=O)c1cccc(S)c1C(=O)OC + hydrogen atom ([H]),436.4

### O=C(O)Cc1cc(=O)cco1

bond,radicals formed,bond dissociation enthalpy (kJ/mol)
C-O,O=[C]Cc1cc(=O)cco1 + hydroxyl radical ([OH]),457.7
C-C,O=[C]O + [CH2]c1cc(=O)cco1,330.8
C-C,[CH2]C(=O)O + O=c1c[c]occ1,419.1
O-H,[O]C(=O)Cc1cc(=O)cco1 + hydrogen atom ([H]),462.7
C-H,O=C(O)[CH]c1cc(=O)cco1 + hydrogen atom ([H]),361.2
C-H,O=C(O)Cc1[c]c(=O)cco1 + hydrogen atom ([H]),486.3
C-H,O=C(O)Cc1cc(=O)[c]co1 + hydrogen atom ([H]),487.8
C-H,O=C(O)Cc1cc(=O)c[c]o1 + hydrogen atom ([H]),472.9

### CC(=O)OCC(=O)C=CCc1ccccc1

bond,radicals formed,bond dissociation enthalpy (kJ/mol)
C-C,methyl radical ([CH3]) + O=[C]OCC(=O)C=CCc1ccccc1,401.5
C-O,acetyl radical (C[C]=O) + [O]CC(=O)C=CCc1ccccc1,417.0
C-O,CC([O])=O + [CH2]C(=O)C=CCc1ccccc1,340.2
C-C,[CH2]OC(C)=O + O=[C]C=CCc1ccccc1,341.1
C-C,CC(=O)OC[C]=O + [CH]=CCc1ccccc1,411.8
C-C,[CH]=CC(=O)COC(C)=O + benzyl radical ([CH2]c1ccccc1),376.1
C-C,[CH2]C=CC(=O)COC(C)=O + phenyl radical ([c]1ccccc1),362.7
C-H,[CH2]C(=O)OCC(=O)C=CCc1ccccc1 + hydrogen atom ([H]),413.6
C-H,CC(=O)O[CH]C(=O)C=CCc1ccccc1 + hydrogen atom ([H]),378.3
C-H,CC(=O)OCC(=O)[C]=CCc1ccccc1 + hydrogen atom ([H]),453.6
C-H,CC(=O)OCC(=O)C=[C]Cc1ccccc1 + hydrogen atom ([H]),454.0
C-H,CC(=O)OCC(=O)C=C[CH]c1ccccc1 + hydrogen atom ([H]),331.9
C-H,CC(=O)OCC(=O)C=CCc1[c]cccc1 + hydrogen atom ([H]),472.4
C-H,CC(=O)OCC(=O)C=CCc1c[c]ccc1 + hydrogen atom ([H]),471.4
C-H,CC(=O)OCC(=O)C=CCc1cc[c]cc1 + hydrogen atom ([H]),472.6

### CSCNC(=O)OCC(N)=O

bond,radicals formed,bond dissociation enthalpy (kJ/mol)
C-S,methyl radical ([CH3]) + NC(=O)COC(=O)NC[S],315.5
C-S,C[S] + [CH2]NC(=O)OCC(N)=O,285.2
C-N,[CH2]SC + [NH]C(=O)OCC(N)=O,377.2
C-N,CSC[NH] + NC(=O)CO[C]=O,431.0
C-O,CSCN[C]=O + NC(=O)C[O],409.8
C-O,CSCNC([O])=O + [CH2]C(N)=O,358.7
C-C,[CH2]OC(=O)NCSC + N[C]=O,360.7
C-N,CSCNC(=O)OC[C]=O + amino radical ([NH2]),416.6
C-H,[CH2]SCNC(=O)OCC(N)=O + hydrogen atom ([H]),397.4
C-H,CS[CH]NC(=O)OCC(N)=O + hydrogen atom ([H]),391.9
N-H,CSC[N]C(=O)OCC(N)=O + hydrogen atom ([H]),458.2
C-H,CSCNC(=O)O[CH]C(N)=O + hydrogen atom ([H]),405.7
N-H,CSCNC(=O)OCC([NH])=O + hydrogen atom ([H]),472.5

### C#Cc1ccc2nc(OC)[nH]c2c1

bond,radicals formed,bond dissociation enthalpy (kJ/mol)
C-C,[C]#C + COc1nc2cc[c]cc2[nH]1,588.1
C-O,C#Cc1ccc2n[c][nH]c2c1 + methoxy radical (C[O]),468.9
C-O,C#Cc1ccc2nc([O])[nH]c2c1 + methyl radical ([CH3]),246.5
C-H,[C]#Cc1ccc2nc(OC)[nH]c2c1 + hydrogen atom ([H]),534.9
C-H,C#Cc1[c]cc2nc(OC)[nH]c2c1 + hydrogen atom ([H]),478.0
C-H,C#Cc1c[c]c2nc(OC)[nH]c2c1 + hydrogen atom ([H]),479.8
C-H,C#Cc1ccc2nc(O[CH2])[nH]c2c1 + hydrogen atom ([H]),417.7
N-H,C#Cc1ccc2c(c1)[N]C(OC)=N2 + hydrogen atom ([H]),390.1
C-H,C#Cc1[c]c2[nH]c(OC)nc2cc1 + hydrogen atom ([H]),480.5

### CC(=O)NC(C)(C)CN(C)C

bond,radicals formed,bond dissociation enthalpy (kJ/mol)
C-C,methyl radical ([CH3]) + CN(C)CC(C)(C)N[C]=O,363.8
C-N,acetyl radical (C[C]=O) + CN(C)CC(C)(C)[NH],400.4
C-N,CC([NH])=O + C[C](C)CN(C)C,389.8
C-C,C[C](CN(C)C)NC(C)=O + methyl radical ([CH3]),336.7
C-C,C[C](C)NC(C)=O + [CH2]N(C)C,316.4
C-N,[CH2]C(C)(C)NC(C)=O + C[N]C,336.3
C-N,C[N]CC(C)(C)NC(C)=O + methyl radical ([CH3]),317.3
C-H,[CH2]C(=O)NC(C)(C)CN(C)C + hydrogen atom ([H]),412.6
N-H,CC(=O)[N]C(C)(C)CN(C)C + hydrogen atom ([H]),447.6
C-H,[CH2]C(C)(CN(C)C)NC(C)=O + hydrogen atom ([H]),423.1
C-H,CC(=O)NC(C)(C)[CH]N(C)C + hydrogen atom ([H]),391.3
C-H,[CH2]N(C)CC(C)(C)NC(C)=O + hydrogen atom ([H]),382.6

### O=CC1CC(O)OC1=O

bond,radicals formed,bond dissociation enthalpy (kJ/mol)
C-C,formyl radical ([CH]=O) + O=C1[CH]CC(O)O1,325.1
C-O,O=CC1C[CH]OC1=O + hydroxyl radical ([OH]),425.1
C-H,O=[C]C1CC(O)OC1=O + hydrogen atom ([H]),386.6
C-H,O=C[C]1CC(O)OC1=O + hydrogen atom ([H]),372.5
C-H,O=CC1[CH]C(O)OC1=O + hydrogen atom ([H]),424.9
C-H,O=CC1C[C](O)OC1=O + hydrogen atom ([H]),412.8
O-H,[O]C1CC(C=O)C(=O)O1 + hydrogen atom ([H]),451.7